# Electron affinities of radicals, calculated (isolated molecules, 298.15 K, from a machine-learned potential, ±0.4 kcal/mol)

radical: anion, electron affinity (kcal/mol)
[O]Nc1nnns1: [O-]Nc1nnns1, 54.1
O[N]c1nnns1: O[N-]c1nnns1, 66.7
[O]Nc1nnsc1Cl: [O-]Nc1nnsc1Cl, 34.6
O[N]c1nnsc1Cl: O[N-]c1nnsc1Cl, 45.1